Calculated forces (±0.014 nN), one bond to hydrogen stretched or pressed. Atoms in the order of the SMILES, hydrogens last

molecule	bond	relaxed length (pm)	length (pm)	force on H, away from its neighbour (nN)	energy above the relaxed shape (zJ)
COC[C@@H](C=O)C(C)=O	C4–H15	109.2	100.5	5.907	24